**Bond strengths, calculated (gas phase, 298.15 K, ±0.6 kcal/mol)**

C=COC(C=CCC(C)=O)N(C)C

bond: radicals formed, bond dissociation enthalpy (kcal/mol)
C-H: [CH]=COC(C=CCC(C)=O)N(C)C + [H], 113.1
C-H: C=COC([C]=CCC(C)=O)N(C)C + [H], 110.4
C-H: C=[C]OC(C=CCC(C)=O)N(C)C + [H], 108.7
C-H: C=COC(C=[C]CC(C)=O)N(C)C + [H], 107.5
C-O: [CH]=C + CC(=O)CC=CC([O])N(C)C, 100.8
C-H: [CH2]C(=O)CC=CC(OC=C)N(C)C + [H], 97.1
C-C: C=CO[CH]N(C)C + [CH]=CCC(C)=O, 96.5
C-C: [CH]=CC(OC=C)N(C)C + [CH2]C(C)=O, 96.1
C-H: [CH2]N(C)C(C=CCC(C)=O)OC=C + [H], 94.0
C-C: C=COC(C=CC[C]=O)N(C)C + [CH3], 84.8
C-H: C=CO[C](C=CCC(C)=O)N(C)C + [H], 83.5
C-N: C=COC(C=CCC(C)=O)[N]C + [CH3], 81.7
C-H: C=COC(C=C[CH]C(C)=O)N(C)C + [H], 81.4
C-C: [CH2]C=CC(OC=C)N(C)C + C[C]=O, 69.6
C-N: C=CO[CH]C=CCC(C)=O + C[N]C, 68.4
C-O: C=C[O] + CC(=O)CC=C[CH]N(C)C, 51.9

C#CC1C=CCCC1C(F)(F)F

C-H: [C]#CC1C=CCCC1C(F)(F)F + [H], 133.3
C-F: C#CC1C=CCCC1[C](F)F + [F], 126.3
C-H: C#CC1[C]=CCCC1C(F)(F)F + [H], 111.4
C-H: C#CC1C=[C]CCC1C(F)(F)F + [H], 110.0
C-C: [C]#C + FC(F)(F)C1[CH]C=CCC1, 106.5
C-H: C#CC1C=CC[CH]C1C(F)(F)F + [H], 100.0
C-H: C#CC1C=CCC[C]1C(F)(F)F + [H], 99.6
C-C: C#CC1[CH]CCC=C1 + F[C](F)F, 99.5
C-H: C#CC1C=C[CH]CC1C(F)(F)F + [H], 84.6
C-H: C#C[C]1C=CCCC1C(F)(F)F + [H], 76.0

COc1ccc(CC(O)CF)cc1

C-F: [CH2]C(O)Cc1ccc(OC)cc1 + [F], 113.3
C-H: COc1[c]cc(CC(O)CF)cc1 + [H], 112.6
C-H: COc1c[c]c(CC(O)CF)cc1 + [H], 112.3
O-H: COc1ccc(CC([O])CF)cc1 + [H], 107.5
C-C: COc1cc[c]cc1 + [CH2]C(O)CF, 104.6
C-O: C[O] + OC(CF)Cc1cc[c]cc1, 101.9
C-H: COc1ccc(CC(O)[CH]F)cc1 + [H], 100.7
C-H: [CH2]Oc1ccc(CC(O)CF)cc1 + [H], 97.7
C-O: COc1ccc(C[CH]CF)cc1 + [OH], 96.9
C-H: COc1ccc(C[C](O)CF)cc1 + [H], 94.8
C-C: COc1ccc(C[CH]O)cc1 + [CH2]F, 88.9
C-H: COc1ccc([CH]C(O)CF)cc1 + [H], 88.8
C-C: [CH2]c1ccc(OC)cc1 + O[CH]CF, 74.8
C-O: [CH3] + [O]c1ccc(CC(O)CF)cc1, 64.4